# Effects of one substituent (computed, gas phase, 298.15 K, machine-learned potential, ±0.5 kcal/mol)

## Bond dissociation enthalpy

substituent: molecule | product | bond dissociation enthalpy (kcal/mol)
dimethylphosphino: CP(C)CC(O)CO | CP(C)C[CH]CO + [OH] | 95.7
2-oxopropyl: CC(=O)CCC(O)CO | CC(=O)CC[CH]CO + [OH] | 97.0
methoxymethyl: COCCC(O)CO | COCC[CH]CO + [OH] | 97.2
cyclopropyl: OCC(O)CC1CC1 | OC[CH]CC1CC1 + [OH] | 98.0
acetyl: CC(=O)CC(O)CO | CC(=O)C[CH]CO + [OH] | 98.3
isopropenyl: C=C(C)CC(O)CO | C=C(C)C[CH]CO + [OH] | 98.5
4-aminophenyl: Nc1ccc(CC(O)CO)cc1 | Nc1ccc(C[CH]CO)cc1 + [OH] | 98.6
phenoxy: OCC(O)COc1ccccc1 | OC[CH]COc1ccccc1 + [OH] | 98.8

## Deprotonation enthalpy

substituent: molecule | product | deprotonation enthalpy (kcal/mol)
nitro: CC(C)CC(=O)N(C)C[N+](=O)[O-] | CC(C)[CH-]C(=O)N(C)C[N+](=O)[O-] | 360.4
carbamoyl: CC(C)CC(=O)N(C)CC(N)=O | CC(C)[CH-]C(=O)N(C)CC(N)=O | 361.7
acetyl: CC(=O)CN(C)C(=O)CC(C)C | CC(=O)CN(C)C(=O)[CH-]C(C)C | 365.2
trifluoromethyl: CC(C)CC(=O)N(C)CC(F)(F)F | CC(C)[CH-]C(=O)N(C)CC(F)(F)F | 366.4
fluoro: CC(C)CC(=O)N(C)CF | CC(C)[CH-]C(=O)N(C)CF | 367.6
amino: CC(C)CC(=O)N(C)CN | CC(C)[CH-]C(=O)N(C)CN | 369.5
ethynyl: C#CCN(C)C(=O)CC(C)C | C#CCN(C)C(=O)[CH-]C(C)C | 369.7
tert-butyl: CC(C)CC(=O)N(C)CC(C)(C)C | CC(C)[CH-]C(=O)N(C)CC(C)(C)C | 372.0

## Oxime formation with NO

substituent: molecule | product | reaction enthalpy (kcal/mol)
trifluoromethoxy: NCCC(=O)CC(O)OC(F)(F)F | NCCC(CC(O)OC(F)(F)F)=NO + O | -9.5
4-cyanophenyl: N#Cc1ccc(C(O)CC(=O)CCN)cc1 | N#Cc1ccc(C(O)CC(CCN)=NO)cc1 + O | -9.2
benzyl: NCCC(=O)CC(O)Cc1ccccc1 | NCCC(CC(O)Cc1ccccc1)=NO + O | -8.7
methylthio: CSC(O)CC(=O)CCN | CSC(O)CC(CCN)=NO + O | -8.7
H: NCCC(=O)CCO | NCCC(CCO)=NO + O | -8.1
cyclobutyl: NCCC(=O)CC(O)C1CCC1 | NCCC(CC(O)C1CCC1)=NO + O | -6.9